Enthalpies of isomers of C6H10O2, calculated (isolated molecules, 298.15 K, ±0.8 kJ/mol)

| isomer | ΔH relative to the lowest isomer listed (kJ/mol) |
| --- | --- |
| C[C@@H]1C[C@H](C=O)CO1 | 0.0 |
| C[C@@H]1C[C@@H](C=O)CO1 | 2.5 |